**Acidities of COC(=O)C1CCCC1N[N+](=O)[O-] (computed, isolated molecules, 298.15 K, machine-learned potential, ±2 kJ/mol)**

ion formed	atom	deprotonation enthalpy (kJ/mol)
COC(=O)C1CCCC1[N-][N+](=O)[O-]	N	1408
COC(=O)[C-]1CCCC1N[N+](=O)[O-]	C	1467